## Geometry (computed, isolated molecules, Å, at the energy minimum)

### CC(C)[C@@H]1CC(=O)N(Cl)C1, C7H12ClNO

22
C7H12ClNO
H 2.376 0.646 1.057
H -2.193 0.056 0.970
C 0.797 -0.720 0.498
H -0.515 -1.615 1.989
H 2.932 -0.993 0.725
C -2.303 0.721 -1.074
H 0.567 -0.370 2.618
H 0.788 1.667 -1.416
N -1.268 1.391 -1.701
H -1.742 -1.137 -0.247
Cl -1.520 2.034 -3.242
H 0.338 0.064 -2.036
H -0.095 1.210 0.748
O -3.467 0.776 -1.376
C 2.234 -0.220 0.407
H 1.196 -1.968 2.221
C -0.189 0.359 0.067
C 0.489 -1.199 1.911
C -1.655 -0.084 0.036
H 0.679 -1.566 -0.189
C 0.047 0.875 -1.358
H 2.502 0.073 -0.608

Rotational constants (GHz): 2.243, 0.648, 0.517

### CC(C)N1C[C@@H](Br)CC1=O, C7H12BrNO

22
C7H12BrNO
H -0.618 -2.297 0.958
H 0.459 0.101 1.767
C -0.313 2.029 1.084
H 1.849 -1.485 0.758
H 2.365 -0.714 -0.746
H 0.165 -1.164 -1.776
N -0.135 0.134 -0.257
C 0.260 -1.196 -0.691
C -0.680 -2.252 -0.131
H -1.919 2.407 -0.302
H -0.436 3.268 -0.735
O -0.389 1.064 -2.343
C -0.326 0.503 1.130
H -1.293 0.154 1.508
H -0.408 -3.234 -0.517
C -0.827 2.351 -0.309
Br 1.521 2.673 1.282
H -1.712 -2.046 -0.411
C 1.711 -1.474 -0.324
H -0.866 2.488 1.895
C -0.424 1.137 -1.132
H 2.014 -2.447 -0.708

Rotational constants (GHz): 1.514, 0.594, 0.520

### CC(C)N1C[C@@H](C(=O)O)CC1=O, C8H13NO3

25
C8H13NO3
O -2.424 -0.801 -1.021
H 1.395 0.077 -3.540
H 1.104 -1.362 -2.555
H -0.716 2.376 -1.449
C -0.009 -0.824 1.620
H -2.075 -0.110 1.712
H 0.423 -1.822 1.555
H 1.629 -0.189 0.322
O 0.471 0.816 3.325
H 0.587 1.127 0.883
N -0.267 -0.132 -0.592
H 0.292 2.293 -2.897
C 0.185 -0.312 3.018
C 0.016 0.395 -1.919
C -1.490 -0.628 -0.261
C 0.166 1.910 -1.885
H 2.138 -0.058 -1.951
O -0.041 -1.280 3.928
C -1.493 -0.900 1.234
H 0.058 -0.867 4.796
C 0.600 0.086 0.551
H -1.960 -1.853 1.458
H 1.039 2.207 -1.304
H -0.867 0.134 -2.503
C 1.237 -0.282 -2.524

Rotational constants (GHz): 1.636, 0.559, 0.482